Torsional energies, calculated (gas phase, the rest relaxed at each angle, atoms numbered as in the SMILES, hydrogens last, machine-learned potential, ±0.1 kcal/mol):

**OCF**

{"h4_o1_c2_f3_angle_degrees": -150, "relative_energy_kcal_per_mol": 4.1}
{"h4_o1_c2_f3_angle_degrees": -120, "relative_energy_kcal_per_mol": 2.4}
{"h4_o1_c2_f3_angle_degrees": -90, "relative_energy_kcal_per_mol": 0.4}
{"h4_o1_c2_f3_angle_degrees": -60, "relative_energy_kcal_per_mol": 0.2}
{"h4_o1_c2_f3_angle_degrees": -30, "relative_energy_kcal_per_mol": 1.9}
{"h4_o1_c2_f3_angle_degrees": 0, "relative_energy_kcal_per_mol": 3.1}
{"h4_o1_c2_f3_angle_degrees": 30, "relative_energy_kcal_per_mol": 1.9}
{"h4_o1_c2_f3_angle_degrees": 60, "relative_energy_kcal_per_mol": 0.2}
{"h4_o1_c2_f3_angle_degrees": 90, "relative_energy_kcal_per_mol": 0.4}
{"h4_o1_c2_f3_angle_degrees": 120, "relative_energy_kcal_per_mol": 2.4}
{"h4_o1_c2_f3_angle_degrees": 150, "relative_energy_kcal_per_mol": 4.1}
{"h4_o1_c2_f3_angle_degrees": 180, "relative_energy_kcal_per_mol": 4.6}

**O=C1OC[C@@H]1C(F)F**

{"c4_c5_c6_f7_angle_degrees": -150, "relative_energy_kcal_per_mol": 2.3}
{"c4_c5_c6_f7_angle_degrees": -120, "relative_energy_kcal_per_mol": 5.1}
{"c4_c5_c6_f7_angle_degrees": -90, "relative_energy_kcal_per_mol": 4.5}
{"c4_c5_c6_f7_angle_degrees": -60, "relative_energy_kcal_per_mol": 2.1}
{"c4_c5_c6_f7_angle_degrees": -30, "relative_energy_kcal_per_mol": 2.8}
{"c4_c5_c6_f7_angle_degrees": 0, "relative_energy_kcal_per_mol": 5.3}
{"c4_c5_c6_f7_angle_degrees": 30, "relative_energy_kcal_per_mol": 3.8}
{"c4_c5_c6_f7_angle_degrees": 60, "relative_energy_kcal_per_mol": 0.5}
{"c4_c5_c6_f7_angle_degrees": 90, "relative_energy_kcal_per_mol": 0.5}
{"c4_c5_c6_f7_angle_degrees": 120, "relative_energy_kcal_per_mol": 2.8}
{"c4_c5_c6_f7_angle_degrees": 150, "relative_energy_kcal_per_mol": 2.9}
{"c4_c5_c6_f7_angle_degrees": 180, "relative_energy_kcal_per_mol": 1.3}

**C=NCc1ccc(C#N)cc1**

{"c1_n2_c3_c4_angle_degrees": -150, "relative_energy_kcal_per_mol": 0.5}
{"c1_n2_c3_c4_angle_degrees": -120, "relative_energy_kcal_per_mol": 0.0}
{"c1_n2_c3_c4_angle_degrees": -90, "relative_energy_kcal_per_mol": 1.3}
{"c1_n2_c3_c4_angle_degrees": -60, "relative_energy_kcal_per_mol": 2.6}
{"c1_n2_c3_c4_angle_degrees": -30, "relative_energy_kcal_per_mol": 1.6}
{"c1_n2_c3_c4_angle_degrees": 0, "relative_energy_kcal_per_mol": 0.7}
{"c1_n2_c3_c4_angle_degrees": 30, "relative_energy_kcal_per_mol": 1.6}
{"c1_n2_c3_c4_angle_degrees": 60, "relative_energy_kcal_per_mol": 2.6}
{"c1_n2_c3_c4_angle_degrees": 90, "relative_energy_kcal_per_mol": 1.3}
{"c1_n2_c3_c4_angle_degrees": 120, "relative_energy_kcal_per_mol": 0.0}
{"c1_n2_c3_c4_angle_degrees": 150, "relative_energy_kcal_per_mol": 0.5}
{"c1_n2_c3_c4_angle_degrees": 180, "relative_energy_kcal_per_mol": 1.5}

**FC(F)CCl**

{"f1_c2_c4_cl5_angle_degrees": -150, "relative_energy_kcal_per_mol": 1.1}
{"f1_c2_c4_cl5_angle_degrees": -120, "relative_energy_kcal_per_mol": 2.7}
{"f1_c2_c4_cl5_angle_degrees": -90, "relative_energy_kcal_per_mol": 0.9}
{"f1_c2_c4_cl5_angle_degrees": -60, "relative_energy_kcal_per_mol": 0.1}
{"f1_c2_c4_cl5_angle_degrees": -30, "relative_energy_kcal_per_mol": 3.2}
{"f1_c2_c4_cl5_angle_degrees": 0, "relative_energy_kcal_per_mol": 5.5}
{"f1_c2_c4_cl5_angle_degrees": 30, "relative_energy_kcal_per_mol": 3.2}
{"f1_c2_c4_cl5_angle_degrees": 60, "relative_energy_kcal_per_mol": 0.1}
{"f1_c2_c4_cl5_angle_degrees": 90, "relative_energy_kcal_per_mol": 0.9}
{"f1_c2_c4_cl5_angle_degrees": 120, "relative_energy_kcal_per_mol": 2.7}
{"f1_c2_c4_cl5_angle_degrees": 150, "relative_energy_kcal_per_mol": 1.1}
{"f1_c2_c4_cl5_angle_degrees": 180, "relative_energy_kcal_per_mol": 0.0}